# Calculated reaction enthalpies from bond strengths (gas phase, 298.15 K, bond dissociation enthalpies in kcal/mol, ±0.5 kcal/mol)

CC(=O)OC=CCC#N + chlorine, ClCl -> CC(=O)OC=CCl + N#CCCl
Broken: C-C in CC(=O)OC=CCC#N 95.8, Cl-Cl in chlorine, ClCl 57.8
Formed: C-Cl in CC(=O)OC=CCl 95.9, C-Cl in N#CCCl 71.1
ΔH = 153.6 - 167.0 = -13.4 kcal/mol

CC(=O)OC=CCCN + water, O -> NCCC=CO + acetic acid, CC(=O)O
Broken: C-O in CC(=O)OC=CCCN 100.5, O-H in water, O 118.6
Formed: C-O in NCCC=CO 113.2, O-H in acetic acid, CC(=O)O 109.3
ΔH = 219.1 - 222.5 = -3.4 kcal/mol

CC(=O)OCC=CC=O + water, O -> CC(=O)OC(O)C=CC=O + hydrogen, [H][H]
Broken: C-H in CC(=O)OCC=CC=O 80.1, O-H in water, O 118.6
Formed: C-O in CC(=O)OC(O)C=CC=O 82.2, H-H in hydrogen, [H][H] 104.1
ΔH = 198.7 - 186.3 = 12.4 kcal/mol

CC(=O)OCC=CCF + chlorine, ClCl -> CC(=O)OC(Cl)C=CCF + hydrogen chloride, Cl
Broken: C-H in CC(=O)OCC=CCF 83.3, Cl-Cl in chlorine, ClCl 57.8
Formed: C-Cl in CC(=O)OC(Cl)C=CCF 67.8, H-Cl in hydrogen chloride, Cl 103.0
ΔH = 141.1 - 170.8 = -29.7 kcal/mol

CC(=O)OCC=CO + hydrogen sulfide, S -> CC(=O)OS + CC=CO
Broken: O-C in CC(=O)OCC=CO 77.2, S-H in hydrogen sulfide, S 90.9
Formed: O-S in CC(=O)OS 61.0, C-H in CC=CO 85.3
ΔH = 168.1 - 146.3 = 21.8 kcal/mol

CC(=O)OCC=CS + hydrogen chloride, Cl -> CC(=O)OCl + CC=CS
Broken: O-C in CC(=O)OCC=CS 71.6, Cl-H in hydrogen chloride, Cl 103.0
Formed: O-Cl in CC(=O)OCl 47.0, C-H in CC=CS 84.4
ΔH = 174.6 - 131.4 = 43.2 kcal/mol